# Bonds broken and formed, calculated (gas phase, 298.15 K, bond dissociation enthalpies in kJ/mol, ±2 kJ/mol)

FC1CCCCN1 + hydrogen bromide, Br → FC1CCCC(Br)N1 + hydrogen, [H][H]
Broken: C-H in FC1CCCCN1 391.7, Br-H in hydrogen bromide, Br 364.7
Formed: C-Br in FC1CCCC(Br)N1 282.6, H-H in hydrogen, [H][H] 435.4
ΔH = 756.4 - 718.0 = 38.4 kJ/mol

CC(=O)NC1CC(=O)OC1=O + hydrogen sulfide, S → CC(=O)S + NC1CC(=O)OC1=O
Broken: C-N in CC(=O)NC1CC(=O)OC1=O 404.1, S-H in hydrogen sulfide, S 380.5
Formed: C-S in CC(=O)S 310.1, N-H in NC1CC(=O)OC1=O 423.2
ΔH = 784.6 - 733.3 = 51.3 kJ/mol